Conformers of CC(C)(C)[C@@H]1CCC[C@@H]1Br (computed, gas phase, atoms numbered as in the SMILES, hydrogens last, machine-learned potential, ±0.4 kJ/mol)

{"conformer": "1", "shape": "C1-C2-C5-C6 44°", "energy_above_the_lowest_kj_per_mol": 0.0}
{"conformer": "2", "shape": "C1-C2-C5-C6 -44°", "energy_above_the_lowest_kj_per_mol": 20.1}